Geometry and vibrations of c1cc2ncnc(CCCC3CCCCCC3)c2cn1, C17H23N3, computed (isolated molecules, Å, at the energy minimum):

43
c1cc2ncnc(CCCC3CCCCCC3)c2cn1 C17H23N3
C 0.77 -1.09 -0.40
H 0.55 -2.93 -1.53
H -0.28 -0.89 1.46
C -2.27 2.21 2.31
C -0.05 1.71 2.51
H 2.80 1.75 2.15
C 1.45 1.91 0.51
C -0.88 2.50 0.38
H 0.43 -0.07 -0.62
H -3.23 2.26 2.81
H -1.44 -3.15 -0.16
H 2.57 -2.05 0.21
N -0.72 2.86 -0.92
C 2.23 -1.02 0.08
H -1.98 -0.20 -0.61
H 0.65 3.07 -2.41
H -2.14 -2.23 1.13
H 1.64 -1.76 -2.24
H 2.84 -0.60 -0.73
H -0.28 -0.25 -2.75
C 2.50 -0.24 1.36
C 2.64 1.28 1.18
H 3.45 -0.58 1.79
H 0.76 1.37 3.14
H -3.29 -1.36 -0.68
H 1.74 -0.46 2.11
N -1.23 1.79 3.08
C -0.41 -1.34 -2.65
C -2.21 -1.26 -0.79
C -1.51 -2.14 0.25
N 1.60 2.29 -0.75
C -2.15 2.58 0.99
H -2.52 -1.12 -2.92
C 0.50 2.76 -1.39
H -2.04 -2.70 -2.35
C 0.20 2.04 1.16
H -3.00 2.93 0.42
C 0.68 -1.86 -1.72
H 3.50 1.49 0.55
H 0.38 -2.48 1.20
C -1.85 -1.63 -2.23
H -0.26 -1.75 -3.65
C -0.14 -1.65 0.70

Harmonic vibrations (cm^-1): 22, 37, 46, 58, 84, 130, 153, 173, 180, 217, 246, 258, 290, 306, 326, 360, 375, 417, 431, 454, 462, 473, 507, 511, 524, 532, 570, 617, 700, 734, 741, 795, 814, 825, 838, 840, 847, 857, 868, 887, 902, 921, 925, 956, 980, 994, 1004, 1007, 1020, 1032, 1049, 1052, 1060, 1072, 1097, 1116, 1134, 1141, 1156, 1162, 1208, 1221, 1225, 1238, 1244, 1258, 1282, 1291, 1299, 1312, 1317, 1324, 1339, 1355, 1366, 1374, 1377, 1383, 1389, 1391, 1393, 1402, 1406, 1412, 1419, 1434, 1463, 1482, 1487, 1490, 1490, 1493, 1495, 1501, 1502, 1513, 1526, 1599, 1614, 1651, 3007, 3010, 3010, 3012, 3014, 3019, 3027, 3042, 3044, 3048, 3055, 3057, 3059, 3064, 3065, 3071, 3077, 3089, 3113, 3169, 3186, 3190, 3216
Zero-point energy: 992.2 kJ/mol
Entropy at 298.15 K (vibrations below 60 cm^-1 counted as 60): 552.5 J/(mol K)
Rotational constants (GHz): 0.440, 0.319, 0.279